Enthalpies of isomers of C8H14O (calculated, gas phase, 298.15 K, from a machine-learned potential, ±0.008 eV):

isomer                  ΔH relative to the lowest isomer listed (eV)
C=CC[C@@H]1C[C@H]1COC   0.000
C=CC[C@@H]1C[C@@H]1COC  0.049